Bond dissociation enthalpies (computed, gas phase, 298.15 K, from a machine-learned potential, ±0.02 eV)

**NCNC(=O)NC(F)F**

| bond | radicals formed | bond dissociation enthalpy (eV) |
| --- | --- | --- |
| C-F | NCNC(=O)N[CH]F + [F] | 5.229 |
| N-H | NCNC(=O)[N]C(F)F + [H] | 4.714 |
| N-H | NC[N]C(=O)NC(F)F + [H] | 4.550 |
| C-H | NCNC(=O)N[C](F)F + [H] | 4.526 |
| N-H | [NH]CNC(=O)NC(F)F + [H] | 4.444 |
| C-N | [NH]C(=O)NCN + F[CH]F | 4.354 |
| C-N | NCN[C]=O + [NH]C(F)F | 4.241 |
| C-N | [NH]CN + O=[C]NC(F)F | 4.218 |
| C-H | N[CH]NC(=O)NC(F)F + [H] | 4.011 |
| C-N | [CH2]N + [NH]C(=O)NC(F)F | 3.909 |
| C-N | [NH2] + [CH2]NC(=O)NC(F)F | 3.664 |

**CC(=O)OC(C)c1ccc(Cl)cc1**

| bond | radicals formed | bond dissociation enthalpy (eV) |
| --- | --- | --- |
| C-H | CC(=O)OC(C)c1c[c]c(Cl)cc1 + [H] | 4.961 |
| C-H | CC(=O)OC(C)c1[c]cc(Cl)cc1 + [H] | 4.884 |
| C-H | [CH2]C(OC(C)=O)c1ccc(Cl)cc1 + [H] | 4.476 |
| C-C | C[CH]OC(C)=O + Clc1cc[c]cc1 | 4.414 |
| C-O | C[C]=O + CC([O])c1ccc(Cl)cc1 | 4.365 |
| C-H | [CH2]C(=O)OC(C)c1ccc(Cl)cc1 + [H] | 4.273 |
| C-Cl | CC(=O)OC(C)c1cc[c]cc1 + [Cl] | 4.212 |
| C-C | [CH3] + CC(O[C]=O)c1ccc(Cl)cc1 | 4.078 |
| C-H | C[C](OC(C)=O)c1ccc(Cl)cc1 + [H] | 3.829 |
| C-C | CC(=O)O[CH]c1ccc(Cl)cc1 + [CH3] | 3.370 |
| C-O | CC([O])=O + C[CH]c1ccc(Cl)cc1 | 3.353 |